## Computed geometry (isolated molecules, Å, at the energy minimum)

28
C12H16
C -0.7686 -2.1732 0.2074
H 1.6135 1.6017 -2.3680
C 3.1500 2.9741 -0.5891
C 0.0901 1.5489 1.1633
H -0.4902 0.3943 -1.9524
C -1.5732 -1.2429 1.0740
H -2.4882 0.7066 1.0465
H 0.2258 -1.8267 -0.0414
H 1.7642 2.7528 1.7436
H 3.2034 3.3455 -1.6109
H 3.2662 3.8192 0.0875
C -1.8349 0.1113 0.4057
C 1.2788 2.2290 0.9297
C -0.5680 0.8754 0.1341
C 1.8524 2.2575 -0.3414
H -0.0587 -4.2812 0.2362
H -2.3664 -0.0556 -0.5333
H -0.9728 -3.1202 -1.8025
C 1.1940 1.5873 -1.3699
H -0.3390 1.5492 2.1579
C 0.0037 0.9060 -1.1359
C -0.9298 -3.6562 0.3594
H -1.6413 -4.0074 1.0925
H -2.5309 -1.7161 1.3072
H -2.5471 -2.8447 -0.9299
H 3.9998 2.3076 -0.4347
H -1.0581 -1.0829 2.0249
C -1.4745 -2.9592 -0.8606

Structure: Cc1ccc(CCC2CC2)cc1

27
C11H14O2
C -2.4453 -2.3142 -0.2234
H 2.9377 -0.1468 1.1634
C 2.9755 0.9465 1.1131
C -1.4800 -0.2978 -1.1523
H -3.1054 -2.7882 0.4892
H -1.0926 1.5506 -2.1480
C 0.5434 0.9326 0.5550
C -0.7602 -1.0826 -2.0516
C -1.3167 1.1957 -1.1387
H -0.1079 2.7704 -0.1826
H -2.2618 1.6683 -0.8585
H 1.6281 2.5846 1.3650
H -2.8856 -0.3305 0.4663
O 1.3857 1.1155 2.8108
C -0.8797 -2.4682 -2.0414
C -0.2414 1.6925 -0.2100
O 3.9605 1.4627 1.9822
C -2.3224 -0.9292 -0.2385
H 0.5211 1.4344 3.0763
C -1.7231 -3.0877 -1.1258
H 3.2514 1.2385 0.1019
H 0.4324 -0.1468 0.5584
H -1.8209 -4.1639 -1.1188
H -0.1014 -0.6034 -2.7648
H -0.3180 -3.0625 -2.7482
H 3.6250 1.3362 2.8740
C 1.6019 1.4933 1.4471

Structure: OC[C@H](O)/C=C/Cc1ccccc1

18
C8H6N2O2
C -0.2522 -0.7586 0.9369
H -2.4127 1.2897 -0.6668
C -0.6969 0.1630 -0.0087
C 1.1901 -0.3625 -1.4142
N 3.7896 -2.6508 -0.8999
C -1.9344 0.9689 0.2522
C 0.9069 -1.4859 0.7134
O -1.5243 2.1765 2.1980
C 1.6275 -1.2875 -0.4651
H 1.7565 -0.2174 -2.3221
H -0.8119 -0.9026 1.8507
C 2.8243 -2.0418 -0.7048
H -2.6292 0.4487 0.9025
C 0.0300 0.3600 -1.1810
H 1.2559 -2.2039 1.4403
O -1.2575 3.1942 0.2973
N -1.5505 2.2269 0.9797
H -0.3112 1.0832 -1.9086

Structure: N#Cc1ccc(C[N+](=O)[O-])cc1